**Calculated bond strengths (gas phase, 298.15 K, machine-learned potential, ±0.03 eV)**

**C#CC(NC(=O)c1ccccc1)C(N)=O**

bond,radicals formed,bond dissociation enthalpy (eV)
C-C,[C]#C + NC(=O)[CH]NC(=O)c1ccccc1,4.577
C-N,C#C[CH]C(N)=O + [NH]C(=O)c1ccccc1,3.410
C-N,C#CC([NH])C(N)=O + O=[C]c1ccccc1,4.207
C-C,C#CC(N[C]=O)C(N)=O + [c]1ccccc1,4.437
C-C,C#C[CH]NC(=O)c1ccccc1 + N[C]=O,3.008
C-N,C#CC([C]=O)NC(=O)c1ccccc1 + [NH2],4.425
C-H,[C]#CC(NC(=O)c1ccccc1)C(N)=O + [H],5.818
C-H,C#C[C](NC(=O)c1ccccc1)C(N)=O + [H],3.474
N-H,C#CC([N]C(=O)c1ccccc1)C(N)=O + [H],4.722
C-H,C#CC(NC(=O)c1[c]cccc1)C(N)=O + [H],4.833
C-H,C#CC(NC(=O)c1c[c]ccc1)C(N)=O + [H],4.919
C-H,C#CC(NC(=O)c1cc[c]cc1)C(N)=O + [H],4.919
N-H,C#CC(NC(=O)c1ccccc1)C([NH])=O + [H],5.024

**C#CC(NC(=O)c1ccccc1)N(C)C**

bond,radicals formed,bond dissociation enthalpy (eV)
C-C,[C]#C + CN(C)[CH]NC(=O)c1ccccc1,4.995
C-N,C#C[CH]N(C)C + [NH]C(=O)c1ccccc1,3.327
C-N,C#CC([NH])N(C)C + O=[C]c1ccccc1,4.222
C-C,C#CC(N[C]=O)N(C)C + [c]1ccccc1,4.381
C-N,C#C[CH]NC(=O)c1ccccc1 + C[N]C,2.779
C-N,C#CC([N]C)NC(=O)c1ccccc1 + [CH3],3.528
C-H,[C]#CC(NC(=O)c1ccccc1)N(C)C + [H],5.781
C-H,C#C[C](NC(=O)c1ccccc1)N(C)C + [H],3.609
N-H,C#CC([N]C(=O)c1ccccc1)N(C)C + [H],4.643
C-H,C#CC(NC(=O)c1[c]cccc1)N(C)C + [H],4.805
C-H,C#CC(NC(=O)c1c[c]ccc1)N(C)C + [H],4.895
C-H,C#CC(NC(=O)c1cc[c]cc1)N(C)C + [H],4.895
C-H,C#CC(NC(=O)c1ccccc1)N([CH2])C + [H],4.041

**C#CC(NC(=O)c1ccccc1)OC**

bond,radicals formed,bond dissociation enthalpy (eV)
C-C,[C]#C + CO[CH]NC(=O)c1ccccc1,5.039
C-N,C#C[CH]OC + [NH]C(=O)c1ccccc1,3.521
C-N,C#CC([NH])OC + O=[C]c1ccccc1,4.208
C-C,C#CC(N[C]=O)OC + [c]1ccccc1,4.398
C-O,C#C[CH]NC(=O)c1ccccc1 + C[O],3.044
C-O,C#CC([O])NC(=O)c1ccccc1 + [CH3],3.785
C-H,[C]#CC(NC(=O)c1ccccc1)OC + [H],5.795
C-H,C#C[C](NC(=O)c1ccccc1)OC + [H],3.725
N-H,C#CC([N]C(=O)c1ccccc1)OC + [H],4.692
C-H,C#CC(NC(=O)c1[c]cccc1)OC + [H],4.807
C-H,C#CC(NC(=O)c1c[c]ccc1)OC + [H],4.898
C-H,C#CC(NC(=O)c1cc[c]cc1)OC + [H],4.898
C-H,C#CC(NC(=O)c1ccccc1)O[CH2] + [H],4.220

**C#CC(NC(=O)c1ccccc1)SC**

bond,radicals formed,bond dissociation enthalpy (eV)
C-C,[C]#C + CS[CH]NC(=O)c1ccccc1,4.893
C-N,C#C[CH]SC + [NH]C(=O)c1ccccc1,3.279
C-N,C#CC([NH])SC + O=[C]c1ccccc1,4.145
C-C,C#CC(N[C]=O)SC + [c]1ccccc1,4.411
C-S,C#C[CH]NC(=O)c1ccccc1 + C[S],2.385
C-S,C#CC([S])NC(=O)c1ccccc1 + [CH3],3.292
C-H,[C]#CC(NC(=O)c1ccccc1)SC + [H],5.795
C-H,C#C[C](NC(=O)c1ccccc1)SC + [H],3.623
N-H,C#CC([N]C(=O)c1ccccc1)SC + [H],4.556
C-H,C#CC(NC(=O)c1[c]cccc1)SC + [H],4.807
C-H,C#CC(NC(=O)c1c[c]ccc1)SC + [H],4.895
C-H,C#CC(NC(=O)c1cc[c]cc1)SC + [H],4.897
C-H,C#CC(NC(=O)c1ccccc1)S[CH2] + [H],4.109

**C#CC(NC(=O)c1ccccc1)[N+](=O)[O-]**

bond,radicals formed,bond dissociation enthalpy (eV)
C-C,[C]#C + O=C(N[CH][N+](=O)[O-])c1ccccc1,4.651
C-N,C#C[CH][N+](=O)[O-] + [NH]C(=O)c1ccccc1,3.601
C-N,C#CC([NH])[N+](=O)[O-] + O=[C]c1ccccc1,4.251
C-C,C#CC(N[C]=O)[N+](=O)[O-] + [c]1ccccc1,4.522
C-H,[C]#CC(NC(=O)c1ccccc1)[N+](=O)[O-] + [H],5.828
C-H,C#C[C](NC(=O)c1ccccc1)[N+](=O)[O-] + [H],3.575
N-H,C#CC([N]C(=O)c1ccccc1)[N+](=O)[O-] + [H],4.829
C-H,C#CC(NC(=O)c1[c]cccc1)[N+](=O)[O-] + [H],4.825
C-H,C#CC(NC(=O)c1c[c]ccc1)[N+](=O)[O-] + [H],4.907
C-H,C#CC(NC(=O)c1cc[c]cc1)[N+](=O)[O-] + [H],4.903
C-N,C#C[CH]NC(=O)c1ccccc1 + O=[N+][O-],1.777

**C#CC(NC(C)=O)NC(=O)c1ccccc1**

bond,radicals formed,bond dissociation enthalpy (eV)
C-C,[C]#C + CC(=O)N[CH]NC(=O)c1ccccc1,4.784
C-N,C#C[CH]NC(=O)c1ccccc1 + CC([NH])=O,3.414
C-N,C#CC([NH])NC(=O)c1ccccc1 + C[C]=O,4.238
C-C,C#CC(N[C]=O)NC(=O)c1ccccc1 + [CH3],3.874
C-N,C#C[CH]NC(C)=O + [NH]C(=O)c1ccccc1,3.376
C-N,C#CC([NH])NC(C)=O + O=[C]c1ccccc1,4.227
C-C,C#CC(N[C]=O)NC(C)=O + [c]1ccccc1,4.423
C-H,[C]#CC(NC(C)=O)NC(=O)c1ccccc1 + [H],5.788
C-H,C#C[C](NC(C)=O)NC(=O)c1ccccc1 + [H],3.532
N-H,C#CC([N]C(C)=O)NC(=O)c1ccccc1 + [H],4.758
C-H,C#CC(NC([CH2])=O)NC(=O)c1ccccc1 + [H],4.264
N-H,C#CC([N]C(=O)c1ccccc1)NC(C)=O + [H],4.739
C-H,C#CC(NC(C)=O)NC(=O)c1[c]cccc1 + [H],4.837
C-H,C#CC(NC(C)=O)NC(=O)c1c[c]ccc1 + [H],4.894
C-H,C#CC(NC(C)=O)NC(=O)c1cc[c]cc1 + [H],4.895